Reaction energies, calculated (isolated molecules, 298.15 K, machine-learned potential, ±0.6 kcal/mol)

| reaction | type | ΔH (kcal/mol) | ΔG (kcal/mol) |
| --- | --- | --- | --- |
| NC(=O)CC(=O)OCS + C (methane) ⇌ CCC(N)=O + O=COCS | exchange of groups with methane | 9.8 | 6.6 |
| NC(=O)CC(=O)OC[SiH3] + ClCl (chlorine) ⇌ NC(=O)CC(=O)OC([SiH3])Cl + Cl (hydrogen chloride) | chlorination of a saturated carbon | -28.2 | -27.4 |
| NC(=O)CC(=O)OCc1ccccc1 + O[N+](=O)[O-] (nitric acid) ⇌ NC(=O)CC(=O)OCc1ccccc1[N+](=O)[O-] + O (water) | nitration of the aromatic ring with nitric acid | -27.4 | -25.6 |
| NC(=O)COC(=O)CBr + ClCl (chlorine) ⇌ NC(=O)C(Cl)OC(=O)CBr + Cl (hydrogen chloride) | chlorination of a saturated carbon | -25.0 | -23.7 |